## Computed reaction enthalpies from bond strengths (isolated molecules, 298.15 K, bond dissociation enthalpies in kcal/mol, from a machine-learned potential, ±0.5 kcal/mol)

COC(=O)C=[N+]=[N-] + CCl -> COC(=O)C(C)=[N+]=[N-] + Cl; broken C-H in COC(=O)C=[N+]=[N-] 105.8, C-Cl in CCl 83.6; formed C-C in COC(=O)C(C)=[N+]=[N-] 95.8, H-Cl in Cl 103.0; ΔH 189.4 - 198.8 = -9.4 kcal/mol

OC(CBr)CC1CC1 + O -> OCC(O)CC1CC1 + Br; broken C-Br in OC(CBr)CC1CC1 72.9, O-H in O 118.6; formed C-O in OCC(O)CC1CC1 96.6, Br-H in Br 87.2; ΔH 191.5 - 183.8 = 7.7 kcal/mol

NC(=O)C=CCCO + ClCl -> NC(=O)C=CC(Cl)CO + Cl; broken C-H in NC(=O)C=CCCO 86.5, Cl-Cl in ClCl 57.8; formed C-Cl in NC(=O)C=CC(Cl)CO 70.6, H-Cl in Cl 103.0; ΔH 144.3 - 173.6 = -29.3 kcal/mol

C=C(C)CC(N)C#N + OO -> O + C=C(C)CC(N)(O)C#N; broken H-C in C=C(C)CC(N)C#N 81.5, O-O in OO 50.1; formed H-O in O 118.6, C-O in C=C(C)CC(N)(O)C#N 81.5; ΔH 131.6 - 200.1 = -68.5 kcal/mol